Acidities, computed (isolated molecules, 298.15 K, ±0.02 eV)

**OCc1cnc(C2CC2)nc1**

{"ion_formed": "[O-]Cc1cnc(C2CC2)nc1", "atom": "O", "deprotonation_enthalpy_ev": 15.706}

**C=C(C)CC(=O)OC(C)CCC(C)=O**

{"ion_formed": "C=C(C)[CH-]C(=O)OC(C)CCC(C)=O", "atom": "C", "deprotonation_enthalpy_ev": 15.147}
{"ion_formed": "C=C(C)CC(=O)OC(C)C[CH-]C(C)=O", "atom": "C", "deprotonation_enthalpy_ev": 15.538}
{"ion_formed": "C=C(C)CC(=O)OC(C)CCC([CH2-])=O", "atom": "C", "deprotonation_enthalpy_ev": 15.595}

**CC(=O)c1nsnc1S**

{"ion_formed": "CC(=O)c1nsnc1[S-]", "atom": "S", "deprotonation_enthalpy_ev": 14.293}

**OB(O)C1CCCSC1**

{"ion_formed": "[O-]B(O)C1CCCSC1", "atom": "O", "deprotonation_enthalpy_ev": 15.229}

**CS(=O)(=O)c1cc(S)n[nH]1**

{"ion_formed": "CS(=O)(=O)c1cc(S)n[n-]1", "atom": "N", "deprotonation_enthalpy_ev": 14.243}
{"ion_formed": "CS(=O)(=O)c1cc([S-])n[nH]1", "atom": "S", "deprotonation_enthalpy_ev": 14.434}
{"ion_formed": "[CH2-]S(=O)(=O)c1cc(S)n[nH]1", "atom": "C", "deprotonation_enthalpy_ev": 15.304}

**CC(=O)NC=CC(C=O)S(C)(=O)=O**

{"ion_formed": "CC(=O)NC=C[C-](C=O)S(C)(=O)=O", "atom": "C", "deprotonation_enthalpy_ev": 14.035}
{"ion_formed": "CC(=O)[N-]C=CC(C=O)S(C)(=O)=O", "atom": "N", "deprotonation_enthalpy_ev": 14.672}
{"ion_formed": "[CH2-]C(=O)NC=CC(C=O)S(C)(=O)=O", "atom": "C", "deprotonation_enthalpy_ev": 15.464}

**N#CC1CCCCC1S**

{"ion_formed": "N#CC1CCCCC1[S-]", "atom": "S", "deprotonation_enthalpy_ev": 14.798}

**CC(=O)c1ccc2cccc([N+](=O)[O-])c2c1**

{"ion_formed": "[CH2-]C(=O)c1ccc2cccc([N+](=O)[O-])c2c1", "atom": "C", "deprotonation_enthalpy_ev": 15.438}

**O=C(O)Cc1ccc[nH]1**

{"ion_formed": "O=C([O-])Cc1ccc[nH]1", "atom": "O", "deprotonation_enthalpy_ev": 14.479}
{"ion_formed": "O=C(O)Cc1ccc[n-]1", "atom": "N", "deprotonation_enthalpy_ev": 14.633}
{"ion_formed": "O=C(O)[CH-]c1ccc[nH]1", "atom": "C", "deprotonation_enthalpy_ev": 15.139}

**CCCNC(=O)C(N)CO**

{"ion_formed": "CCC[N-]C(=O)C(N)CO", "atom": "N", "deprotonation_enthalpy_ev": 15.304}
{"ion_formed": "CCCNC(=O)C(N)C[O-]", "atom": "O", "deprotonation_enthalpy_ev": 15.421}
{"ion_formed": "CCCNC(=O)C([NH-])CO", "atom": "N", "deprotonation_enthalpy_ev": 16.005}
{"ion_formed": "CCCNC(=O)[C-](N)CO", "atom": "C", "deprotonation_enthalpy_ev": 16.096}